# Enthalpies of homolysis (computed, gas phase, 298.15 K, ±2 kJ/mol)

## CC(C)(C)c1nccc(Cl)n1

bond: radicals formed | enthalpy of homolysis (kJ/mol)
- C-H: CC(C)(C)c1nc[c]c(Cl)n1 + hydrogen atom, [H] | 485
- C-H: CC(C)(C)c1n[c]cc(Cl)n1 + hydrogen atom, [H] | 446
- C-H: [CH2]C(C)(C)c1nccc(Cl)n1 + hydrogen atom, [H] | 428
- C-C: tert-butyl radical, C[C](C)C + Clc1ccn[c]n1 | 417
- C-Cl: CC(C)(C)c1n[c]ccn1 + chlorine atom, [Cl] | 384
- C-C: methyl radical, [CH3] + C[C](C)c1nccc(Cl)n1 | 314

## NCc1cnc(N)o1

- C-H: NCc1[c]nc(N)o1 + hydrogen atom, [H] | 497
- C-N: NCc1cn[c]o1 + amino radical, [NH2] | 480
- C-C: [CH2]N + Nc1nc[c]o1 | 446
- N-H: [NH]Cc1cnc(N)o1 + hydrogen atom, [H] | 424
- N-H: [NH]c1ncc(CN)o1 + hydrogen atom, [H] | 365
- C-H: N[CH]c1cnc(N)o1 + hydrogen atom, [H] | 335
- C-N: amino radical, [NH2] + [CH2]c1cnc(N)o1 | 291

## COC1(C)CC1

- C-H: COC1(C)[CH]C1 + hydrogen atom, [H] | 456
- C-H: [CH2]C1(OC)CC1 + hydrogen atom, [H] | 415
- C-H: [CH2]OC1(C)CC1 + hydrogen atom, [H] | 401
- C-C: CO[C]1CC1 + methyl radical, [CH3] | 397
- C-O: methoxy radical, C[O] + C[C]1CC1 | 391
- C-O: methyl radical, [CH3] + CC1([O])CC1 | 296

## CC(Nc1oc(O)c(O)c1OCNc1csnn1)c1ccco1

- C-H: CC(Nc1oc(O)c(O)c1OCNc1csnn1)c1c[c]co1 + hydrogen atom, [H] | 503
- C-H: CC(Nc1oc(O)c(O)c1OCNc1csnn1)c1[c]cco1 + hydrogen atom, [H] | 503
- C-H: CC(Nc1oc(O)c(O)c1OCNc1[c]snn1)c1ccco1 + hydrogen atom, [H] | 501
- C-H: CC(Nc1oc(O)c(O)c1OCNc1csnn1)c1cc[c]o1 + hydrogen atom, [H] | 501
- C-N: CC(Nc1oc(O)c(O)c1OC[NH])c1ccco1 + [c]1csnn1 | 466
- C-O: CC(Nc1o[c]c(O)c1OCNc1csnn1)c1ccco1 + hydroxyl radical, [OH] | 449
- C-C: C[CH]Nc1oc(O)c(O)c1OCNc1csnn1 + [c]1ccco1 | 447
- C-O: CC(Nc1oc(O)[c]c1OCNc1csnn1)c1ccco1 + hydroxyl radical, [OH] | 438
- C-N: CC([NH])c1ccco1 + Oc1o[c]c(OCNc2csnn2)c1O | 432
- C-H: [CH2]C(Nc1oc(O)c(O)c1OCNc1csnn1)c1ccco1 + hydrogen atom, [H] | 431
- C-H: CC(Nc1oc(O)c(O)c1O[CH]Nc1csnn1)c1ccco1 + hydrogen atom, [H] | 413
- C-O: CC(Nc1[c]c(O)c(O)o1)c1ccco1 + [O]CNc1csnn1 | 399
- N-H: CC(Nc1oc(O)c(O)c1OC[N]c1csnn1)c1ccco1 + hydrogen atom, [H] | 396
- C-H: C[C](Nc1oc(O)c(O)c1OCNc1csnn1)c1ccco1 + hydrogen atom, [H] | 346
- C-N: [CH2]Oc1c(NC(C)c2ccco2)oc(O)c1O + [NH]c1csnn1 | 336
- O-H: CC(Nc1oc(O)c([O])c1OCNc1csnn1)c1ccco1 + hydrogen atom, [H] | 308
- C-C: methyl radical, [CH3] + Oc1oc(N[CH]c2ccco2)c(OCNc2csnn2)c1O | 308
- N-H: CC([N]c1oc(O)c(O)c1OCNc1csnn1)c1ccco1 + hydrogen atom, [H] | 297
- O-H: CC(Nc1oc([O])c(O)c1OCNc1csnn1)c1ccco1 + hydrogen atom, [H] | 242
- C-O: CC(Nc1oc(O)c(O)c1[O])c1ccco1 + [CH2]Nc1csnn1 | 184
- C-N: C[CH]c1ccco1 + [NH]c1oc(O)c(O)c1OCNc1csnn1 | 171

## C[Si](C)(C)C(CN)Cc1ccc(N)cc1

- C-H: C[Si](C)(C)C(CN)Cc1c[c]c(N)cc1 + hydrogen atom, [H] | 472
- C-H: C[Si](C)(C)C(CN)Cc1[c]cc(N)cc1 + hydrogen atom, [H] | 469
- C-N: C[Si](C)(C)C(CN)Cc1cc[c]cc1 + amino radical, [NH2] | 435
- C-C: [CH2]C(CN)[Si](C)(C)C + Nc1cc[c]cc1 | 423
- C-H: [CH2][Si](C)(C)C(CN)Cc1ccc(N)cc1 + hydrogen atom, [H] | 421
- N-H: C[Si](C)(C)C(C[NH])Cc1ccc(N)cc1 + hydrogen atom, [H] | 414
- C-H: C[Si](C)(C)[C](CN)Cc1ccc(N)cc1 + hydrogen atom, [H] | 395
- C-Si: methyl radical, [CH3] + C[Si](C)C(CN)Cc1ccc(N)cc1 | 388
- C-H: C[Si](C)(C)C([CH]N)Cc1ccc(N)cc1 + hydrogen atom, [H] | 382
- N-H: C[Si](C)(C)C(CN)Cc1ccc([NH])cc1 + hydrogen atom, [H] | 376
- C-Si: C[Si](C)C + NC[CH]Cc1ccc(N)cc1 | 367
- C-H: C[Si](C)(C)C([CH]c1ccc(N)cc1)CN + hydrogen atom, [H] | 353
- C-N: [CH2]C(Cc1ccc(N)cc1)[Si](C)(C)C + amino radical, [NH2] | 348
- C-C: C[Si](C)(C)[CH]Cc1ccc(N)cc1 + [CH2]N | 326
- C-C: C[Si](C)(C)[CH]CN + [CH2]c1ccc(N)cc1 | 301

## O=C(O)C(CCc1ccccc1)C1CC1

- C-H: O=C(O)C(CCc1cc[c]cc1)C1CC1 + hydrogen atom, [H] | 472
- C-H: O=C(O)C(CCc1c[c]ccc1)C1CC1 + hydrogen atom, [H] | 471
- C-H: O=C(O)C(CCc1[c]cccc1)C1CC1 + hydrogen atom, [H] | 471
- C-O: O=[C]C(CCc1ccccc1)C1CC1 + hydroxyl radical, [OH] | 457
- O-H: [O]C(=O)C(CCc1ccccc1)C1CC1 + hydrogen atom, [H] | 456
- C-H: O=C(O)C(CCc1ccccc1)C1[CH]C1 + hydrogen atom, [H] | 456
- C-H: O=C(O)C(CCc1ccccc1)[C]1CC1 + hydrogen atom, [H] | 448
- C-C: [CH2]CC(C(=O)O)C1CC1 + phenyl radical, [c]1ccccc1 | 434
- C-H: O=C(O)C([CH]Cc1ccccc1)C1CC1 + hydrogen atom, [H] | 419
- C-C: O=C(O)[CH]CCc1ccccc1 + [CH]1CC1 | 387
- C-C: O=[C]O + [CH](CCc1ccccc1)C1CC1 | 376
- C-H: O=C(O)C(C[CH]c1ccccc1)C1CC1 + hydrogen atom, [H] | 372
- C-H: O=C(O)[C](CCc1ccccc1)C1CC1 + hydrogen atom, [H] | 371
- C-C: O=C(O)[CH]C1CC1 + [CH2]Cc1ccccc1 | 337
- C-C: [CH2]C(C(=O)O)C1CC1 + benzyl radical, [CH2]c1ccccc1 | 333

## COCC(O)C=CC(=O)C(F)F

- C-H: COCC(O)[C]=CC(=O)C(F)F + hydrogen atom, [H] | 463
- C-F: COCC(O)C=CC(=O)[CH]F + fluorine atom, [F] | 455
- C-H: COCC(O)C=[C]C(=O)C(F)F + hydrogen atom, [H] | 455
- O-H: COCC([O])C=CC(=O)C(F)F + hydrogen atom, [H] | 450
- C-C: [CH]=CC(O)COC + O=[C]C(F)F | 421
- C-C: COC[CH]O + [CH]=CC(=O)C(F)F | 414
- C-H: [CH2]OCC(O)C=CC(=O)C(F)F + hydrogen atom, [H] | 408
- C-H: CO[CH]C(O)C=CC(=O)C(F)F + hydrogen atom, [H] | 404
- C-H: COCC(O)C=CC(=O)[C](F)F + hydrogen atom, [H] | 390
- C-O: methoxy radical, C[O] + [CH2]C(O)C=CC(=O)C(F)F | 370
- C-O: methyl radical, [CH3] + [O]CC(O)C=CC(=O)C(F)F | 355
- C-C: COCC(O)C=C[C]=O + F[CH]F | 347
- C-O: COC[CH]C=CC(=O)C(F)F + hydroxyl radical, [OH] | 336
- C-H: COC[C](O)C=CC(=O)C(F)F + hydrogen atom, [H] | 311
- C-C: [CH2]OC + O=C(C=C[CH]O)C(F)F | 239

## CC(=O)c1cc(O)cc(N(C)C)c1

- C-H: CC(=O)c1[c]c(O)cc(N(C)C)c1 + hydrogen atom, [H] | 476
- C-H: CC(=O)c1cc(O)[c]c(N(C)C)c1 + hydrogen atom, [H] | 476
- C-O: CC(=O)c1c[c]cc(N(C)C)c1 + hydroxyl radical, [OH] | 467
- C-H: CC(=O)c1[c]c(N(C)C)cc(O)c1 + hydrogen atom, [H] | 466
- C-C: acetyl radical, C[C]=O + CN(C)c1c[c]cc(O)c1 | 411
- C-H: [CH2]C(=O)c1cc(O)cc(N(C)C)c1 + hydrogen atom, [H] | 404
- C-N: CC(=O)c1c[c]cc(O)c1 + C[N]C | 399
- C-H: [CH2]N(C)c1cc(O)cc(C(C)=O)c1 + hydrogen atom, [H] | 378
- O-H: CC(=O)c1cc([O])cc(N(C)C)c1 + hydrogen atom, [H] | 365
- C-C: methyl radical, [CH3] + CN(C)c1cc(O)cc([C]=O)c1 | 354
- C-N: C[N]c1cc(O)cc(C(C)=O)c1 + methyl radical, [CH3] | 294